Computed electron affinities of radicals (gas phase, 298.15 K, ±0.5 kcal/mol)

radical	anion	electron affinity (kcal/mol)
[O]N=Cc1c[nH]cn1	[O-]N=Cc1c[nH]cn1	38.4
ON=CC1=C[N]C=N1	ON=Cc1c[n-]cn1	74.9
O=NOc1ccc([S])o1	O=NOc1ccc([S-])o1	53.3